Geometry and vibrations (computed, gas phase, Å, at the energy minimum)

NNc1ccc2c([C@H](O)[C@]34CCCS[C@H]3CC4)cccc2c1, C18H22N2OS

44
NNc1ccc2c([C@H](O)[C@]34CCCS[C@H]3CC4)cccc2c1 C18H22N2OS
H -3.7548 -2.2616 -1.3140
H 1.7355 -2.1218 -2.1142
H -3.7046 -2.4474 1.2671
C 1.0721 1.8870 -2.6237
C 2.1632 2.4500 2.0656
C 1.5019 2.6721 -1.5857
S -1.9901 -3.9741 0.5326
N 3.2485 4.4207 2.9653
H -1.3473 0.2131 0.2457
H 1.7735 3.7063 -1.7515
C 0.7118 0.5453 -2.3976
H 0.7102 -1.8528 -0.0211
C -2.6858 -2.6802 1.5835
H 2.3034 3.9852 0.5815
C -2.8778 -2.5604 -1.8860
H -2.4522 -0.3806 -2.3733
H 0.3787 -0.0651 -3.2243
C -1.8333 -0.7627 0.2008
C 0.7784 -0.0113 -1.1378
H 1.9124 0.6902 3.2988
C 1.2461 0.7831 -0.0493
H -2.7388 -3.1209 2.5780
O 0.7902 -2.2632 -2.0327
H -2.2215 -0.7159 2.3069
H 2.5773 5.1477 2.7573
C 2.0571 2.9535 0.7921
C 1.6031 2.1404 -0.2789
C -1.8281 -1.4255 1.5753
C -1.7311 -3.0433 -0.9776
H -2.8767 -0.5653 -0.0601
C 1.3810 0.2933 1.2807
H -1.0370 -3.6433 -1.5633
N 2.5484 3.2165 3.1634
C 0.3237 -1.4466 -0.9595
H -1.3636 -1.5828 -3.1171
H 1.1376 -0.7333 1.5060
H -0.8162 -1.6864 1.8904
C -1.9804 -1.3540 -2.2512
H -3.1825 -3.2293 -2.6867
C 1.8211 1.0914 2.2971
C -1.1995 -1.5828 -0.9291
H 2.9735 2.6817 3.9019
H 1.0019 2.2968 -3.6217
H 3.8709 4.3365 2.1664

Vibrational wavenumbers, cm⁻¹: 22, 34, 58, 88, 116, 126, 142, 157, 162, 192, 212, 243, 247, 271, 282, 305, 315, 340, 366, 374, 391, 404, 420, 440, 447, 490, 517, 525, 528, 553, 597, 608, 623, 658, 667, 696, 735, 746, 760, 770, 796, 804, 833, 837, 855, 866, 872, 898, 921, 926, 927, 947, 962, 970, 990, 997, 1001, 1014, 1025, 1041, 1074, 1092, 1098, 1102, 1114, 1157, 1159, 1180, 1186, 1194, 1205, 1207, 1243, 1247, 1250, 1254, 1274, 1281, 1290, 1302, 1315, 1325, 1330, 1339, 1357, 1378, 1392, 1395, 1399, 1412, 1417, 1464, 1474, 1482, 1483, 1497, 1505, 1511, 1513, 1563, 1630, 1645, 1678, 1694, 3029, 3032, 3037, 3038, 3068, 3074, 3079, 3085, 3102, 3105, 3128, 3142, 3170, 3174, 3187, 3192, 3208, 3219, 3442, 3556, 3601, 3839
Zero-point energy: 10.150 eV
Entropy at 298.15 K (vibrations below 60 cm^-1 counted as 60): 588.5 J/(mol K)
Rotational constants (GHz): 0.490, 0.158, 0.131

NNc1ccc2c([C@H](O)[C@@]34CCCS[C@@H]3CC4)cccc2c1, C18H22N2OS

44
NNc1ccc2c([C@H](O)[C@@]34CCCS[C@@H]3CC4)cccc2c1 C18H22N2OS
C -1.0328 2.3947 2.3126
H -4.1446 -0.5811 5.0647
H -2.8236 1.0193 3.7119
H 0.5745 -1.4397 -3.0672
C 0.2611 2.4083 0.2844
H 0.9770 2.9088 -0.3560
H 2.3803 0.7676 0.1140
H 4.2500 -1.0542 -3.0385
H 2.0982 -2.0739 -2.4816
C 2.6215 0.0545 -0.6761
H 3.3818 -2.0057 -0.6853
H 3.2490 -1.3565 0.9603
C -1.6071 1.1550 1.9404
H -4.6312 -1.9782 2.7490
H 1.8375 0.6462 -3.8373
H -3.1458 -2.2636 0.9710
C -1.8102 -0.7144 0.3987
H 4.3322 0.4631 -3.9310
S 3.8416 0.8961 -1.6864
H 2.3443 -0.8432 -4.6206
O -0.8449 0.1385 -2.2436
C -0.1145 3.0079 1.5024
C -3.1130 -0.6823 2.4461
H 0.7810 -1.1675 0.7155
N -4.7329 -0.6662 4.2471
C -2.7170 -1.3036 1.2316
H -1.5407 0.7998 -2.2300
C 2.3230 -0.3163 -3.6642
H -4.9475 0.2727 3.9229
H -1.3344 2.8494 3.2470
C 0.2244 0.6279 -1.4325
H 0.3200 3.9552 1.7887
N -4.0162 -1.3657 3.2581
C 1.5400 -1.1502 -2.6569
C -2.5588 0.5276 2.7859
H -1.5393 -1.2034 -0.5235
C 1.2911 -1.5228 -0.1767
H 0.7126 1.4552 -1.9620
H 0.9177 -2.5107 -0.4422
C 2.8214 -1.3338 -0.0386
C 3.7528 -0.0951 -3.1968
C -0.2602 1.1959 -0.1146
C -1.2187 0.5421 0.7184
C 1.3006 -0.4575 -1.3090

Vibrational wavenumbers, cm⁻¹: 19, 36, 61, 92, 98, 124, 140, 157, 173, 206, 222, 240, 267, 278, 295, 308, 340, 350, 370, 375, 388, 398, 427, 439, 452, 473, 507, 530, 547, 550, 594, 616, 631, 650, 666, 693, 728, 747, 752, 772, 775, 806, 839, 843, 860, 864, 888, 901, 919, 924, 931, 949, 959, 988, 992, 1001, 1001, 1021, 1039, 1061, 1066, 1077, 1100, 1113, 1116, 1153, 1159, 1179, 1187, 1198, 1206, 1216, 1240, 1248, 1250, 1260, 1276, 1283, 1291, 1303, 1316, 1327, 1330, 1340, 1362, 1378, 1388, 1392, 1404, 1411, 1430, 1466, 1474, 1481, 1488, 1496, 1505, 1511, 1512, 1561, 1631, 1645, 1677, 1694, 2991, 3032, 3034, 3038, 3066, 3068, 3079, 3081, 3104, 3110, 3128, 3143, 3167, 3169, 3176, 3187, 3199, 3230, 3442, 3557, 3599, 3828
Zero-point energy: 10.157 eV
Entropy at 298.15 K (vibrations below 60 cm^-1 counted as 60): 585.9 J/(mol K)
Rotational constants (GHz): 0.599, 0.145, 0.134

O=C(O)Cc1cccc(Br)c1, C8H7BrO2

18
O=C(O)Cc1cccc(Br)c1 C8H7BrO2
C -2.3058 -0.5007 -0.7274
C 0.4816 1.0694 -0.7570
H -0.8690 -0.7270 -2.2508
H 1.7227 2.7565 -0.2991
Br 2.5517 -1.0114 2.8508
C 1.4514 1.7461 -0.0285
H -0.8583 -2.0317 -1.0453
O -2.6998 -1.1607 0.3796
O -2.9617 0.3651 -1.2423
C 0.7484 -0.8527 0.6680
C 0.1284 -0.2349 -0.4151
H -0.0094 1.5530 -1.5906
C 1.7157 -0.1619 1.3849
H 0.4777 -1.8594 0.9532
H -3.5463 -0.7770 0.6410
C -0.9463 -0.9576 -1.1917
C 2.0807 1.1340 1.0504
H 2.8382 1.6507 1.6200

Vibrational wavenumbers, cm⁻¹: 5, 33, 84, 166, 174, 234, 311, 353, 429, 438, 490, 532, 595, 629, 677, 697, 767, 798, 876, 887, 913, 936, 958, 996, 1016, 1096, 1112, 1139, 1187, 1226, 1236, 1308, 1318, 1336, 1387, 1462, 1485, 1512, 1620, 1643, 1818, 3085, 3148, 3185, 3200, 3201, 3217, 3772
Zero-point energy: 3.638 eV
Entropy at 298.15 K (vibrations below 60 cm^-1 counted as 60): 426.5 J/(mol K)
Rotational constants (GHz): 1.641, 0.371, 0.320

CCCC(=O)/N=C\COC, C7H13NO2

23
CCCC(=O)/N=C\COC C7H13NO2
O -1.0042 -0.0493 1.7205
H 2.0049 -2.4449 -1.1257
H -0.3762 2.5094 1.7284
N -2.2644 -0.5420 -0.1140
H -0.6420 1.3275 -1.0780
C 1.3856 1.8393 0.6964
H -0.4779 -2.8643 -1.6180
C -0.5568 -2.2194 -0.7357
H 2.3596 -0.8011 -0.5496
C -0.0249 2.4113 0.7012
C -1.9412 -1.6344 -0.6638
H -0.4066 -2.8497 0.1514
H 1.4034 0.8631 1.1767
H 1.7535 1.7265 -0.3249
H -2.7361 -2.2257 -1.1131
C 1.6855 -1.6459 -0.4511
C -1.0141 1.5588 -0.0775
H 2.0735 2.4935 1.2305
H -1.9628 2.0827 -0.2144
O 0.3912 -1.1877 -0.7844
C -1.3434 0.2528 0.6000
H -0.0173 3.4122 0.2670
H 1.7107 -2.0126 0.5783

Vibrational wavenumbers, cm⁻¹: 41, 58, 69, 90, 142, 155, 198, 218, 247, 277, 304, 362, 384, 500, 567, 633, 728, 751, 834, 880, 898, 917, 932, 1044, 1068, 1072, 1099, 1116, 1172, 1174, 1189, 1239, 1257, 1272, 1309, 1380, 1397, 1413, 1414, 1422, 1459, 1478, 1489, 1499, 1503, 1505, 1516, 1519, 1739, 1764, 2980, 3006, 3023, 3034, 3042, 3049, 3068, 3083, 3092, 3109, 3114, 3131, 3154
Zero-point energy: 5.367 eV
Entropy at 298.15 K (vibrations below 60 cm^-1 counted as 60): 448.8 J/(mol K)
Rotational constants (GHz): 1.712, 1.104, 0.793

O[C@H](c1ccccc1)[C@H]1CC[C@H]2CCC[C@H]2CS1, C16H22OS

40
O[C@H](c1ccccc1)[C@H]1CC[C@H]2CCC[C@H]2CS1 C16H22OS
H 0.4230 2.2907 2.1933
O 1.7325 0.7946 2.7783
H -3.6359 -1.1496 4.5895
H 0.3698 -1.3282 3.0696
S 1.9501 1.6798 -0.0953
H 0.5204 -2.7884 -3.2987
H -1.6968 0.8843 -1.9803
C 2.2292 0.7934 -1.6668
H 2.4571 1.0027 2.1769
H -1.5606 -2.4285 4.1629
C -0.6847 0.8564 -1.5702
H -0.4689 -1.2606 -1.3899
C -1.6279 -1.3917 3.8641
H 3.3063 0.6416 -1.7341
H -1.8381 2.3214 2.8394
C 2.0331 -1.2509 -3.1026
H -1.2901 -1.1284 -3.6473
C -2.8690 0.6650 3.7363
C 0.7917 -1.8407 -3.7690
C 1.5232 -0.5457 -1.8213
C 0.5360 1.2006 2.1378
C -2.7946 -0.6725 4.1069
H 1.9387 1.4581 -2.4812
H -1.0924 2.0831 0.1521
H 2.4781 -0.5095 -3.7717
C -0.2699 -0.7935 -3.4619
C -0.5454 -0.7800 3.2438
H 1.7648 -1.1634 -0.9560
H -3.7672 1.2335 3.9324
H 0.9307 -2.0236 -4.8332
H -0.1511 1.6943 -2.0245
H 2.8019 -1.9902 -2.8834
C -0.7684 1.0610 -0.0606
C -0.6183 0.5589 2.8619
C -0.0289 -0.4553 -1.9883
H -1.5234 0.3907 0.3582
H 0.7761 -0.2752 0.6319
H -0.0965 0.0972 -4.0745
C 0.5473 0.7916 0.6553
C -1.7820 1.2771 3.1200

Vibrational wavenumbers, cm⁻¹: 36, 37, 50, 76, 85, 169, 179, 195, 224, 231, 244, 292, 304, 340, 346, 369, 389, 411, 447, 483, 516, 537, 543, 574, 608, 619, 627, 706, 715, 747, 768, 784, 820, 856, 862, 868, 880, 931, 936, 941, 948, 967, 990, 1006, 1007, 1018, 1034, 1046, 1048, 1058, 1060, 1090, 1104, 1111, 1117, 1148, 1159, 1171, 1173, 1195, 1207, 1216, 1226, 1244, 1253, 1260, 1271, 1284, 1305, 1324, 1334, 1339, 1340, 1347, 1357, 1359, 1362, 1369, 1376, 1391, 1400, 1434, 1480, 1485, 1489, 1492, 1496, 1508, 1514, 1533, 1635, 1655, 2988, 3003, 3020, 3022, 3029, 3036, 3042, 3044, 3056, 3062, 3071, 3083, 3094, 3096, 3101, 3108, 3170, 3181, 3191, 3200, 3207, 3748
Zero-point energy: 9.549 eV
Entropy at 298.15 K (vibrations below 60 cm^-1 counted as 60): 535.0 J/(mol K)
Rotational constants (GHz): 0.684, 0.220, 0.195

O[C@H](c1ccccc1)[C@H]1CC[C@@H]2CCC[C@@H]2CS1, C16H22OS

40
O[C@H](c1ccccc1)[C@H]1CC[C@@H]2CCC[C@@H]2CS1 C16H22OS
C 1.4278 -4.3756 1.0389
C 2.2642 -2.0446 2.2908
H -1.6799 0.0898 -0.4441
C 0.0090 1.5702 -2.2291
H -4.2528 3.0818 -1.2000
C 1.0763 -0.1794 -0.3712
H -3.0411 2.5624 1.1569
H 0.6123 -0.8660 -1.0868
H 0.2838 2.0018 -3.1915
H 2.5975 -1.1367 2.7776
O 3.1731 -1.2102 -1.0337
H -1.9140 0.5753 1.2148
C -1.2254 2.1793 -0.0193
H -3.8246 1.4200 -0.8416
H 0.5889 0.7751 1.4869
H -0.6341 3.4911 -1.5859
H -2.4628 3.9288 0.2054
H 1.3162 -5.2168 3.0133
C 2.3920 -0.8341 0.0869
S 1.5480 1.3077 -1.3161
C 1.5450 -4.3390 2.4258
H 1.6503 -3.2764 -0.7959
C -2.5868 2.8435 0.2067
H 1.1110 -5.2847 0.5470
C 1.7220 -3.2481 0.2825
C 2.1354 -2.0712 0.9057
H 2.9374 -0.1117 0.7078
H 2.0705 -3.1387 4.1264
C -1.2444 0.6927 0.3595
H -0.4149 0.5848 -2.4299
H 3.1274 -0.4820 -1.6646
C -0.9959 2.4623 -1.5167
H -2.5491 3.2163 -2.8571
C 0.1089 0.1044 0.7678
C 1.9674 -3.1720 3.0508
C -3.4134 2.4162 -1.0075
C -2.3993 2.3853 -2.1689
H -2.5020 1.4703 -2.7548
H -0.0706 -0.8403 1.2861
H -0.4532 2.6683 0.5771

Vibrational wavenumbers, cm⁻¹: 36, 39, 54, 62, 72, 138, 161, 202, 211, 224, 241, 278, 289, 324, 362, 371, 396, 411, 451, 478, 503, 537, 550, 606, 616, 627, 645, 703, 713, 760, 780, 790, 815, 840, 859, 862, 872, 899, 920, 932, 950, 985, 990, 1006, 1014, 1018, 1027, 1040, 1049, 1058, 1070, 1087, 1094, 1107, 1112, 1136, 1171, 1172, 1177, 1195, 1204, 1217, 1228, 1244, 1249, 1263, 1278, 1282, 1302, 1314, 1322, 1331, 1337, 1349, 1351, 1358, 1362, 1365, 1385, 1397, 1413, 1435, 1466, 1482, 1490, 1491, 1498, 1500, 1520, 1534, 1635, 1655, 2984, 3013, 3017, 3027, 3032, 3036, 3042, 3046, 3053, 3058, 3064, 3073, 3087, 3092, 3100, 3112, 3171, 3181, 3190, 3199, 3207, 3743
Zero-point energy: 9.539 eV
Entropy at 298.15 K (vibrations below 60 cm^-1 counted as 60): 541.6 J/(mol K)
Rotational constants (GHz): 0.758, 0.204, 0.179